Proton affinities, calculated (isolated molecules, 298.15 K, from a machine-learned potential, ±0.5 kcal/mol)

CSCC(C)CC=O:

ion formed,atom,proton affinity (kcal/mol)
C[SH+]CC(C)CC=O,S,207.0
CSCC(C)CC=[OH+],O,203.9

CSCC(CC=O)C(F)(F)F:

ion formed,atom,proton affinity (kcal/mol)
C[SH+]CC(CC=O)C(F)(F)F,S,200.2
CSCC(CC=[OH+])C(F)(F)F,O,195.9

CSCC(CC=O)c1ccc(Cl)cc1:

ion formed,atom,proton affinity (kcal/mol)
C[SH+]CC(CC=O)c1ccc(Cl)cc1,S,207.1

C[Si](C)(C)C(CC=O)CCCO:

ion formed,atom,proton affinity (kcal/mol)
C[Si](C)(C)C(CC=O)CCC[OH2+],O,214.1
C[Si](C)(C)C(CC=[OH+])CCCO,O,210.3

C[Si](C)(C)CC(CC=O)C(=O)O:

ion formed,atom,proton affinity (kcal/mol)
C[Si](C)(C)CC(CC=O)C(O)=[OH+],O,209.6

C[Si](C)(C)CCCC=O:

ion formed,atom,proton affinity (kcal/mol)
C[Si](C)(C)CCCC=[OH+],O,192.3

Cc1ccc(C(C)CC=O)cc1:

ion formed,atom,proton affinity (kcal/mol)
Cc1ccc(C(C)CC=[OH+])cc1,O,201.4

N#CC(CC=O)Cc1ccccc1:

ion formed,atom,proton affinity (kcal/mol)
[NH+]#CC(CC=O)Cc1ccccc1,N,196.4
N#CC(CC=[OH+])Cc1ccccc1,O,196.0